Proton affinities, calculated (gas phase, 298.15 K, machine-learned potential, ±0.5 kcal/mol)

C=C(C=CS(C)=O)c1ccccc1:

ion formed,atom,proton affinity (kcal/mol)
C=C(C=CS(C)=[OH+])c1ccccc1,O,214.9

C=CC1CC(Br)CO1:

ion formed,atom,proton affinity (kcal/mol)
C=CC1CC(Br)C[OH+]1,O,197.1

Nc1ccnc([N+](=O)[O-])n1:

ion formed,atom,proton affinity (kcal/mol)
Nc1cc[nH+]c([N+](=O)[O-])n1,N,215.8
Nc1ccnc([N+](=O)[O-])[nH+]1,N,207.6
[NH3+]c1ccnc([N+](=O)[O-])n1,N,185.5

C=C(O)CC(F)(F)F:

ion formed,atom,proton affinity (kcal/mol)
C=C([OH2+])CC(F)(F)F,O,174.8